# Conformers, calculated (isolated molecules, atoms numbered as in the SMILES, hydrogens last, machine-learned potential, ±0.004 eV)

## N#Cc1noc(Oc2nnns2)n1

conformer: shape | energy above the lowest (eV)
1: O5-C6-O7-C8 -179°; C6-O7-C8-N9 178° | 0.000
2: O5-C6-O7-C8 -151°; C6-O7-C8-N9 42° | 0.138
3: O5-C6-O7-C8 81°; C6-O7-C8-N9 2° | 0.144
4: O5-C6-O7-C8 0°; C6-O7-C8-N9 180° | 0.180

## N#Cc1nocc1/N=C/[C@]1(/C=N/O)CCCC[C@@H]1CO

1: C6-C7-N8-C9 -163°; N8-C9-C10-C11 -7°; C9-C10-C11-N12 -114°; C11-N12-O13-H24 180°; C17-C18-C19-O20 156°; C9 on C10 equatorial; C11 on C10 axial; C19 on C18 axial | 0.000
2: C6-C7-N8-C9 -153°; N8-C9-C10-C11 -17°; C9-C10-C11-N12 -117°; C11-N12-O13-H24 179°; C17-C18-C19-O20 -75°; C9 on C10 equatorial; C11 on C10 axial; C19 on C18 axial | 0.019
3: C6-C7-N8-C9 44°; N8-C9-C10-C11 -126°; C9-C10-C11-N12 5°; C11-N12-O13-H24 -178°; C17-C18-C19-O20 73°; C9 on C10 axial; C11 on C10 equatorial; C19 on C18 equatorial | 0.051
4: C6-C7-N8-C9 38°; N8-C9-C10-C11 -24°; C9-C10-C11-N12 -112°; C11-N12-O13-H24 -178°; C17-C18-C19-O20 165°; C9 on C10 equatorial; C11 on C10 axial; C19 on C18 axial | 0.080
5: C6-C7-N8-C9 -42°; N8-C9-C10-C11 112°; C9-C10-C11-N12 94°; C11-N12-O13-H24 -179°; C17-C18-C19-O20 65°; C9 on C10 equatorial; C11 on C10 axial; C19 on C18 axial | 0.133

## N#Cc1nocc1/N=C/[C@]1(/C=N\O)CCCC[C@@H]1CO

1: C6-C7-N8-C9 -143°; N8-C9-C10-C11 157°; C9-C10-C11-N12 -46°; C11-N12-O13-H24 164°; C17-C18-C19-O20 -74°; C9 on C10 equatorial; C11 on C10 axial; C19 on C18 axial; hydrogen bond O20-H···N8 2.07 Å | 0.000
2: C6-C7-N8-C9 -96°; N8-C9-C10-C11 15°; C9-C10-C11-N12 -179°; C11-N12-O13-H24 180°; C17-C18-C19-O20 -58°; C9 on C10 axial; C11 on C10 equatorial; C19 on C18 equatorial; hydrogen bond O20-H···N1 2.29 Å | 0.006
3: C6-C7-N8-C9 140°; N8-C9-C10-C11 77°; C9-C10-C11-N12 49°; C11-N12-O13-H24 -179°; C17-C18-C19-O20 -79°; C9 on C10 equatorial; C11 on C10 axial; C19 on C18 axial; hydrogen bond O20-H···N1 2.23 Å | 0.025
4: C6-C7-N8-C9 139°; N8-C9-C10-C11 72°; C9-C10-C11-N12 35°; C11-N12-O13-H24 -175°; C17-C18-C19-O20 -53°; C9 on C10 axial; C11 on C10 equatorial; C19 on C18 equatorial | 0.029
5: C6-C7-N8-C9 -141°; N8-C9-C10-C11 150°; C9-C10-C11-N12 -45°; C11-N12-O13-H24 163°; C17-C18-C19-O20 64°; C9 on C10 axial; C11 on C10 equatorial; C19 on C18 equatorial | 0.052

## N#Cc1nonc1/N=C/N1COC[C@H]1[C@@H](N)CO

1: N6-C7-N8-C9 -27°; N8-C9-N10-C11 -5°; C13-C14-C15-N16 -65°; C14-C15-N16-H26 95°; C14-C15-C17-O18 -73°; hydrogen bond O18-H···O12 1.99 Å | 0.000
2: N6-C7-N8-C9 -27°; N8-C9-N10-C11 173°; C13-C14-C15-N16 -61°; C14-C15-N16-H26 -142°; C14-C15-C17-O18 -72°; hydrogen bond O18-H···O12 2.02 Å | 0.028
3: N6-C7-N8-C9 29°; N8-C9-N10-C11 -4°; C13-C14-C15-N16 58°; C14-C15-N16-H26 -48°; C14-C15-C17-O18 55°; hydrogen bond N16-H···O12 2.28 Å | 0.059
4: N6-C7-N8-C9 6°; N8-C9-N10-C11 174°; C13-C14-C15-N16 67°; C14-C15-N16-H26 79°; C14-C15-C17-O18 -72°; hydrogen bond O18-H···N8 1.96 Å | 0.074

## N#Cc1nonc1/N=C\N1COC[C@H]1[C@@H](N)CO

1: N6-C7-N8-C9 -46°; N8-C9-N10-C11 -20°; C13-C14-C15-N16 162°; C14-C15-N16-H26 -56°; C14-C15-C17-O18 -62°; hydrogen bond O18-H···N16 2.25 Å | 0.000
2: N6-C7-N8-C9 -45°; N8-C9-N10-C11 -18°; C13-C14-C15-N16 162°; C14-C15-N16-H26 65°; C14-C15-C17-O18 -61° | 0.076
3: N6-C7-N8-C9 -44°; N8-C9-N10-C11 178°; C13-C14-C15-N16 -75°; C14-C15-N16-H26 -67°; C14-C15-C17-O18 175°; hydrogen bond O18-H···N16 2.26 Å | 0.113

## N#Cc1nonc1/N=N/[C@H]1CNC[C@H]2CCCS[C@@H]21

1: N6-C7-N8-N9 172°; N8-N9-C10-C11 111°; N9 on C10 equatorial; C15 on C14 equatorial; S18 on C19 equatorial; C13 on C14 equatorial; C10 on C19 equatorial | 0.000
2: N6-C7-N8-N9 -179°; N8-N9-C10-C11 -83°; N9 on C10 equatorial; C15 on C14 equatorial; S18 on C19 equatorial; C13 on C14 equatorial; C10 on C19 equatorial | 0.082
3: N6-C7-N8-N9 47°; N8-N9-C10-C11 119°; N9 on C10 equatorial; C15 on C14 equatorial; S18 on C19 equatorial; C13 on C14 equatorial; C10 on C19 equatorial | 0.124
4: N6-C7-N8-N9 -34°; N8-N9-C10-C11 113°; N9 on C10 equatorial; C15 on C14 equatorial; S18 on C19 equatorial; C13 on C14 equatorial; C10 on C19 equatorial | 0.128